**Calculated geometry (gas phase, Å, at the energy minimum)**

31
C10H16F2O3
C -1.98 -1.06 -0.16
H -1.36 -1.70 2.57
H -0.39 -3.10 2.16
H 0.94 3.16 -1.89
H -2.47 -0.38 0.54
C -0.06 0.68 -0.05
C 1.31 0.96 -0.72
F -2.66 -3.05 0.91
O -0.82 1.88 0.04
C 2.06 2.06 0.01
H -1.22 0.16 -1.76
F 2.48 1.40 -2.71
C 1.19 1.31 -2.20
C 0.51 -1.21 1.64
H 0.70 0.53 -2.77
O 2.02 3.22 -0.31
O 0.51 2.48 -2.44
C -1.52 -2.32 0.55
H -0.85 2.27 -0.84
C -0.83 -0.36 -0.88
C -0.70 -2.12 1.81
H 1.11 -1.28 2.55
H 1.15 -1.58 0.83
H -0.13 -1.11 -1.26
H -0.82 0.46 1.91
H -0.97 -2.94 -0.16
H 2.65 1.75 0.88
H -2.73 -1.36 -0.89
H 1.91 0.05 -0.65
C 0.13 0.25 1.41
H 0.85 0.92 1.88
SMILES: O=C[C@H]([C@@H](O)F)[C@]1(O)CCC[C@@H](F)CC1

19
C6H10FNO
F -0.87 -3.00 0.22
H -1.04 0.86 -2.02
C -0.55 1.72 -1.59
N 1.20 -1.97 0.51
C 0.10 1.55 -0.25
H 1.01 2.10 -0.09
H -2.08 1.90 0.01
H 1.92 -2.55 0.12
H 0.44 -3.49 1.66
C -1.17 2.35 -0.37
C 1.20 -0.68 0.01
H -0.90 -0.30 0.17
H -0.06 2.37 -2.31
H -0.39 -1.92 1.83
C 0.10 -2.59 1.14
H -1.11 3.42 -0.27
C 0.04 0.21 0.42
H 0.05 0.32 1.51
O 2.11 -0.30 -0.68
SMILES: O=C(CC1CC1)NCF